# Reaction enthalpies from bond strengths (computed, isolated molecules, 298.15 K, bond dissociation enthalpies in kJ/mol, from a machine-learned potential, ±2 kJ/mol)

O=[N+]([O-])C1CCCC([N+](=O)[O-])O1 + water, O -> O=[N+]([O-])C1CCCC(O)O1 + O=[NH+][O-]; broken C-N in O=[N+]([O-])C1CCCC([N+](=O)[O-])O1 240.4, O-H in water, O 496.4; formed C-O in O=[N+]([O-])C1CCCC(O)O1 420.1, N-H in O=[NH+][O-] 294.5; ΔH 736.8 - 714.6 = 22.2 kJ/mol

CN(C)c1ccc(C2CC2)cc1 + water, O -> CN(C)c1ccc(C2CC2)c(O)c1 + hydrogen, [H][H]; broken C-H in CN(C)c1ccc(C2CC2)cc1 467.0, O-H in water, O 496.4; formed C-O in CN(C)c1ccc(C2CC2)c(O)c1 469.9, H-H in hydrogen, [H][H] 435.4; ΔH 963.4 - 905.3 = 58.1 kJ/mol